Bond lengths and angles of O=C(O)c1cccc(/C=C/C[N+](=O)[O-])c1 (computed, gas phase, atoms numbered as in the SMILES, hydrogens last):

bond     length (Å)
O1=C2    1.205
C2-O3    1.348
C2-C4    1.484
C4:C5    1.391
C5:C6    1.392
C6:C7    1.386
C7:C8    1.401
C8-C9    1.467
C9=C10   1.337
C10-C11  1.490
C11-N12  1.504
N12=O13  1.221
N12-O14  1.219
C8:C15   1.393
C15:C4   1.393

angle       value (degrees)
O1-C2-O3    122.4
O1-C2-C4    124.7
O3-C2-C4    112.9
C2-C4-C5    122.0
C2-C4-C15   117.7
C5-C4-C15   120.2
C4-C5-C6    119.3
C5-C6-C7    120.5
C6-C7-C8    120.8
C7-C8-C9    123.0
C7-C8-C15   118.4
C9-C8-C15   118.6
C8-C9-C10   126.4
C9-C10-C11  121.7